## Computed tautomers (isolated molecules, 298.15 K, from a machine-learned potential, ±2 kJ/mol)

| tautomer A | tautomer B | ΔH (A to B) (kJ/mol) | ΔG (A to B) (kJ/mol) |
| --- | --- | --- | --- |
| C=C(O)c1cnc(C=O)cn1 | CC(=O)c1cnc(C=O)cn1 | -31.8 | -35.3 |
| C=C(O)c1cnc(CN)cn1 | CC(=O)c1cnc(CN)cn1 | -34.5 | -38.1 |
| C=C(O)c1cnc(CO)cn1 | CC(=O)c1cnc(CO)cn1 | -35.8 | -39.0 |
| C=C(O)C1C=NC(=O)C=N1 | CC(=O)c1cnc(O)cn1 | -161.2 | -161.1 |
| CC(=O)C1C=NC(=O)C=N1 | CC(=O)c1cnc(O)cn1 | -112.0 | -110.4 |
| CC(=O)c1c[nH]c(=O)cn1 | CC(=O)c1cnc(O)cn1 | -0.8 | -0.7 |
| CC(O)=C1C=NC(=O)C=N1 | CC(=O)c1cnc(O)cn1 | -66.8 | -67.3 |
| C=C(O)c1cnc(S(C)(=O)=O)cn1 | CC(=O)c1cnc(S(C)(=O)=O)cn1 | -32.3 | -36.1 |
| C=C(O)C1C=NC(=S)C=N1 | CC(=O)c1cnc(S)cn1 | -168.8 | -171.7 |
| CC(O)=C1C=NC(=S)C=N1 | CC(=O)c1cnc(S)cn1 | -69.7 | -72.8 |
| C=C(O)c1cnc(S)cn1 | CC(=O)c1cnc(S)cn1 | -37.2 | -40.2 |
| CC(=O)c1c[nH]c(=S)cn1 | CC(=O)c1cnc(S)cn1 | -4.5 | -6.4 |
| C=C(O)c1cnccn1 | CC(=O)c1cnccn1 | -33.7 | -37.2 |
| CC(C)(C)C1=CNC(=Cc2ccccc2)C=N1 | CC(C)(C)c1cnc(Cc2ccccc2)cn1 | -69.0 | -68.9 |
| CC(C)(C)c1c[nH]c(=N)cn1 | CC(C)(C)c1cnc(N)cn1 | -58.5 | -58.5 |
| CC(C)(C)c1c[nH]c(=O)cn1 | CC(C)(C)c1cnc(O)cn1 | -6.1 | -5.7 |
| CC(C)(C)c1c[nH]c(=S)cn1 | CC(C)(C)c1cnc(S)cn1 | -9.0 | -10.7 |
| CC(C)=C1C=NC(c2ccccc2)=CN1 | CC(C)c1cnc(-c2ccccc2)cn1 | -90.2 | -86.7 |